**Calculated tautomers (isolated molecules, 298.15 K, ±0.02 eV)**

tautomer A	tautomer B	ΔH (A to B) (eV)	ΔG (A to B) (eV)
COCCC(=O)C(=O)CCCl	COCC=C(O)C(=O)CCCl	0.207	0.183
COCCC(=O)C(=O)CCCl	COCCC(=O)C(O)=CCCl	0.188	0.186
COCCC(=O)C(=O)CCCl	COCC=C(O)C(O)=CCCl	0.612	0.600